Calculated conformers of O=C(O[C@@H]1Sc2[nH]nnc2[C@H]2CCCCC[C@@H]12)c1ccccc1 (gas phase, atoms numbered as in the SMILES, hydrogens last, machine-learned potential, ±0.4 kJ/mol)

conformer,shape,relative energy (kJ/mol)
1,O1-C2-O3-C4 -5°; C2-O3-C4-S5 -78°; O1-C2-C18-C19 -7°,0.0
2,O1-C2-O3-C4 1°; C2-O3-C4-S5 -148°; O1-C2-C18-C19 1°,2.1
3,O1-C2-O3-C4 0°; C2-O3-C4-S5 -146°; O1-C2-C18-C19 179°,4.1